Tautomers, calculated (gas phase, 298.15 K, from a machine-learned potential, ±0.4 kcal/mol):

| tautomer A | tautomer B | ΔH (A to B) (kcal/mol) | ΔG (A to B) (kcal/mol) |
| --- | --- | --- | --- |
| CC(CCF)=C(O)O | CC(CCF)C(=O)O | -23.1 | -23.4 |
| CC(CCF)=[N+]([O-])O | CC(CCF)[N+](=O)[O-] | -11.0 | -10.3 |